Tautomers, calculated (isolated molecules, 298.15 K, ±0.014 eV):

tautomer A	tautomer B	ΔH (A to B) (eV)	ΔG (A to B) (eV)
O=CC(=O)C=CO	O=CCC(=O)C=O	0.212	0.155
O=CC=C(O)C=O	O=CCC(=O)C=O	0.212	0.151